# Calculated electron affinities of radicals (isolated molecules, 298.15 K, ±2 kJ/mol)

| radical | anion | electron affinity (kJ/mol) |
| --- | --- | --- |
| NS(=O)(=O)C1CCCC([N]O)CNC1 | NS(=O)(=O)C1CCCC([N-]O)CNC1 | 68 |
| NS(=O)(=O)C1CCCC(N[O])CNC1 | NS(=O)(=O)C1CCCC(N[O-])CNC1 | 90 |
| NS(=O)(=O)C1CCCC(NO)C[N]C1 | NS(=O)(=O)C1CCCC(NO)C[N-]C1 | 137 |
| NS(=O)(=O)[C]1CCC(O)CCN1 | NS(=O)(=O)[C-]1CCC(O)CCN1 | 143 |
| NS(=O)(=O)C1CCC([N]Cc2cocn2)NC1 | NS(=O)(=O)C1CCC([N-]Cc2cocn2)NC1 | 153 |
| NS(=O)(=O)C1CCC(NCc2cocn2)[N]C1 | NS(=O)(=O)C1CCC(NCc2cocn2)[N-]C1 | 162 |
| NS(=O)(=O)[C]1CCCC(NO)CNC1 | NS(=O)(=O)[C-]1CCCC(NO)CNC1 | 183 |
| NS(=O)(=O)[C]1CCC(NCc2cocn2)NC1 | NS(=O)(=O)[C-]1CCC(NCc2cocn2)NC1 | 189 |
| NS(=O)(=O)[C]1CCC1O | NS(=O)(=O)[C-]1CCC1O | 209 |
| NS(=O)(=O)[C]1CCCC(C(=O)Nc2ncns2)S1 | NS(=O)(=O)[C-]1CCCC(C(=O)Nc2ncns2)S1 | 246 |
| NS(=O)(=O)C1CCC([O])CCN1 | NS(=O)(=O)C1CCC([O-])CCN1 | 257 |
| NS(=O)(=O)C1CCC[C](C(=O)Nc2ncns2)S1 | NS(=O)(=O)C1CCC[C-](C(=O)Nc2ncns2)S1 | 274 |
| [NH]S(=O)(=O)C1CCCC1 | [NH-]S(=O)(=O)C1CCCC1 | 309 |
| [NH]S(=O)(=O)C1CCCC(NO)CNC1 | [NH-]S(=O)(=O)C1CCCC(NO)CNC1 | 323 |
| [NH]S(=O)(=O)C1CCC(NCc2cocn2)NC1 | [NH-]S(=O)(=O)C1CCC(NCc2cocn2)NC1 | 325 |
| [NH]S(=O)(=O)C1CCC(O)CCN1 | [NH-]S(=O)(=O)C1CCC(O)CCN1 | 334 |
| [NH]S(=O)(=O)C1CCC1O | [NH-]S(=O)(=O)C1CCC1O | 339 |
| [NH]S(=O)(=O)C1CCCC(C(=O)Nc2ncns2)S1 | [NH-]S(=O)(=O)C1CCCC(C(=O)Nc2ncns2)S1 | 382 |
| NS(=O)(=O)C1CCCC(C(=O)[N]c2ncns2)S1 | NS(=O)(=O)C1CCCC(C(=O)[N-]c2ncns2)S1 | 386 |